**Conformers (calculated, isolated molecules, atoms numbered as in the SMILES, hydrogens last, ±0.4 kJ/mol)**

C#CCc1nc(OCNO)c(O[C@@H](C)NC)o1:

conformer,shape,energy above the lowest (kJ/mol)
1,C2-C3-C4-N5 116°; N5-C6-O7-C8 42°; C6-O7-C8-N9 95°; O7-C8-N9-O10 -64°; C8-N9-O10-H24 -123°; hydrogen bond N15-H···O10 2.21 Å,0.0
2,C2-C3-C4-N5 -116°; N5-C6-O7-C8 -67°; C6-O7-C8-N9 88°; O7-C8-N9-O10 -76°; C8-N9-O10-H24 54°; hydrogen bond O10-H···N5 1.90 Å,5.7
3,C2-C3-C4-N5 -113°; N5-C6-O7-C8 33°; C6-O7-C8-N9 169°; O7-C8-N9-O10 -64°; C8-N9-O10-H24 -127°,10.1
4,C2-C3-C4-N5 121°; N5-C6-O7-C8 50°; C6-O7-C8-N9 149°; O7-C8-N9-O10 -62°; C8-N9-O10-H24 -127°,16.7
5,C2-C3-C4-N5 -123°; N5-C6-O7-C8 -34°; C6-O7-C8-N9 84°; O7-C8-N9-O10 -178°; C8-N9-O10-H24 -123°,17.0

C#CCc1nc2c(O)ccc(CO)c2cc1C(N)=O:

conformer,shape,energy above the lowest (kJ/mol)
1,C2-C3-C4-N5 113°; C6-C7-O8-H23 0°; C10-C11-C12-O13 -118°; C11-C12-O13-H28 56°; C15-C16-C17-N18 -42°; hydrogen bond O8-H···N5 2.07 Å,0.0
2,C2-C3-C4-N5 12°; C6-C7-O8-H23 0°; C10-C11-C12-O13 -118°; C11-C12-O13-H28 56°; C15-C16-C17-N18 -34°; hydrogen bond O8-H···N5 2.06 Å,3.2
3,C2-C3-C4-N5 -12°; C6-C7-O8-H23 0°; C10-C11-C12-O13 -120°; C11-C12-O13-H28 54°; C15-C16-C17-N18 36°; hydrogen bond O8-H···N5 2.05 Å,5.7
4,C2-C3-C4-N5 -113°; C6-C7-O8-H23 1°; C10-C11-C12-O13 117°; C11-C12-O13-H28 -178°; C15-C16-C17-N18 43°; hydrogen bond O8-H···N5 2.07 Å,5.7
5,C2-C3-C4-N5 -11°; C6-C7-O8-H23 0°; C10-C11-C12-O13 118°; C11-C12-O13-H28 -175°; C15-C16-C17-N18 36°; hydrogen bond O8-H···N5 2.06 Å,9.2

C#CCc1ncc(Oc2nnsc2[Si](C)(C)C)cn1:

conformer,shape,energy above the lowest (kJ/mol)
1,C2-C3-C4-N5 -94°; C6-C7-O8-C9 -16°; C7-O8-C9-N10 -63°; S12-C13-Si14-C15 123°,0.0
2,C2-C3-C4-N5 88°; C6-C7-O8-C9 169°; C7-O8-C9-N10 -64°; S12-C13-Si14-C15 127°,0.1
3,C2-C3-C4-N5 84°; C6-C7-O8-C9 156°; C7-O8-C9-N10 -56°; S12-C13-Si14-C15 1°,0.2
4,C2-C3-C4-N5 96°; C6-C7-O8-C9 -159°; C7-O8-C9-N10 53°; S12-C13-Si14-C15 -2°,1.0

C#CCc1ncnc(O[C@@H]2CC[C@@H](/C=C/C3CCC3)CN2)n1:

conformer,shape,energy above the lowest (kJ/mol)
1,C2-C3-C4-N5 144°; N7-C8-O9-C10 177°; C8-O9-C10-C11 -170°; C12-C13-C14-C15 120°; C14-C15-C16-C17 127°; O9 on C10 equatorial; C14 on C13 equatorial; hydrogen bond N21-H···N22 2.23 Å,0.0
2,C2-C3-C4-N5 76°; N7-C8-O9-C10 -4°; C8-O9-C10-C11 -167°; C12-C13-C14-C15 -121°; C14-C15-C16-C17 127°; O9 on C10 equatorial; C14 on C13 equatorial,1.4
3,C2-C3-C4-N5 90°; N7-C8-O9-C10 11°; C8-O9-C10-C11 -158°; C12-C13-C14-C15 -119°; C14-C15-C16-C17 11°; O9 on C10 equatorial; C14 on C13 equatorial,9.1
4,C2-C3-C4-N5 90°; N7-C8-O9-C10 11°; C8-O9-C10-C11 -157°; C12-C13-C14-C15 3°; C14-C15-C16-C17 10°; O9 on C10 equatorial; C14 on C13 equatorial,11.5
5,C2-C3-C4-N5 85°; N7-C8-O9-C10 -1°; C8-O9-C10-C11 -82°; C12-C13-C14-C15 5°; C14-C15-C16-C17 11°; O9 on C10 equatorial; C14 on C13 equatorial,13.5